Calculated positions (Å) and forces (kJ/mol/Å, ±0.9), distorted molecules. Atoms in the order of the SMILES, hydrogens last

**COCC1=C[C@H](N(C)C)C1**

Energy above the relaxed shape: 42.1 kJ/mol

atom x y z Fx Fy Fz
C1 1.077 -1.944 -2.497 129.1 -73.3 53.7
O2 2.257 -1.853 -1.630 -156.9 7.9 -142.2
C3 1.865 -2.070 -0.312 237.0 30.2 133.4
C4 1.008 -1.007 0.243 42.6 118.4 -26.5
C5 -0.150 -0.954 0.897 9.8 97.6 63.1
C6 -0.132 0.600 1.025 56.5 -199.5 -26.6
N7 -1.229 1.243 0.412 -106.4 111.3 -61.9
C8 -1.006 2.708 0.404 105.6 -166.8 79.3
C9 -2.497 0.934 1.097 18.0 260.6 -19.5
C10 1.197 0.527 0.187 -169.7 -76.9 -112.1
H11 0.345 -1.191 -2.287 -31.9 47.8 32.8
H12 0.611 -2.941 -2.409 19.1 30.3 6.4
H13 1.450 -1.814 -3.492 13.7 3.8 -49.6
H14 1.406 -3.021 -0.191 -57.4 -100.4 6.1
H15 2.869 -2.123 0.245 -139.3 16.5 -43.6
H16 -0.777 -1.710 1.333 -28.3 -18.9 -5.8
H17 0.048 0.930 2.043 5.4 22.0 53.1
H18 -1.814 3.165 -0.065 -129.3 84.9 -79.8
H19 -0.085 2.931 -0.135 -7.7 0.1 7.0
H20 -0.926 3.064 1.436 7.1 25.6 8.9
H21 -2.442 1.249 2.152 -10.9 9.7 1.2
H22 -2.692 -0.084 1.099 -29.4 -185.8 -26.2
H23 -3.354 1.490 0.616 97.3 -61.2 40.0
H24 1.053 0.946 -0.832 17.8 -20.8 57.6
H25 2.045 0.945 0.649 108.4 36.6 51.4

**[N-]=[N+]=NC(=O)[C@H]1C[C@H](Cl)CO1**

Energy above the relaxed shape: 277.0 kJ/mol

atom x y z Fx Fy Fz
N1 0.198 1.413 -4.540 -63.1 86.1 427.3
N2 0.147 1.527 -3.365 109.5 -198.5 -528.0
N3 0.281 1.517 -2.168 -102.3 202.2 252.3
C4 0.520 0.334 -1.421 162.7 -140.4 -431.0
O5 0.869 -0.634 -2.073 -41.9 -23.9 113.3
C6 0.489 0.435 0.012 -268.3 565.0 190.3
C7 -1.048 0.174 0.530 531.8 56.5 93.3
C8 -0.774 -0.628 1.684 247.9 -348.4 218.9
Cl9 -0.339 0.202 3.151 -45.8 147.6 123.0
C10 0.674 -1.290 1.354 -538.8 -640.4 -16.3
O11 1.281 -0.361 0.715 419.1 167.7 -153.0
H12 0.754 1.605 0.317 -58.4 -270.5 -92.6
H13 -1.502 -0.426 -0.092 -266.8 -244.0 -352.7
H14 -1.522 0.981 0.860 -199.8 350.1 29.3
H15 -1.543 -1.350 1.963 18.1 3.3 -24.7
H16 0.375 -2.327 0.662 87.4 243.8 122.2
H17 1.214 -1.717 2.185 8.5 43.9 28.6

**C=CCC(=O)OC(=O)CC#CC**

Energy above the relaxed shape: 504.3 kJ/mol

atom x y z Fx Fy Fz
C1 -0.119 2.713 -0.448 -40.2 560.8 373.8
C2 -0.072 1.577 -0.977 126.2 -341.7 -452.2
C3 -1.326 0.979 -1.460 567.5 -683.6 -366.3
C4 -1.337 -0.559 -1.108 96.7 293.3 43.4
O5 -2.103 -1.107 -0.424 -305.9 -150.8 169.9
O6 -0.273 -1.151 -1.569 191.6 -195.0 -309.6
C7 -0.011 -2.554 -1.234 -314.8 1134.4 1189.8
O8 0.485 -3.349 -1.748 500.5 -972.7 -969.6
C9 0.207 -2.648 0.388 -255.6 608.8 -49.0
C10 0.661 -1.354 1.192 -403.1 -1474.3 -822.0
C11 0.872 -0.381 1.664 282.6 1201.4 605.7
C12 1.282 0.793 2.398 548.5 1.3 -104.8
H13 -1.113 3.119 -0.112 114.3 -20.8 -32.7
H14 0.777 3.311 -0.180 -72.7 -47.0 -25.5
H15 0.872 1.247 -1.498 -97.9 -9.4 108.4
H16 -2.144 1.306 -1.130 -611.9 302.3 247.6
H17 -1.368 0.717 -2.570 18.0 160.2 80.9
H18 -0.768 -2.928 0.645 -135.9 -23.2 126.9
H19 0.785 -3.430 0.473 324.8 -354.5 67.1
H20 1.786 0.473 3.357 -101.0 64.6 -74.6
H21 0.646 1.601 2.428 -176.0 123.6 56.2
H22 2.282 1.369 1.796 -255.4 -178.0 136.9

**N#Cc1ccc([C@H](C#N)CC2CCC2)cc1**

Energy above the relaxed shape: 57.4 kJ/mol

atom x y z Fx Fy Fz
N1 0.007 5.295 3.968 174.8 1042.8 881.0
C2 -0.129 4.488 3.286 -173.2 -1035.8 -875.3
C3 -0.309 3.401 2.366 0.0 -7.2 -8.3
C4 -1.263 2.418 2.629 3.3 4.9 -2.1
C5 -1.439 1.373 1.734 0.6 -1.6 -0.4
C6 -0.667 1.296 0.577 -0.4 1.4 2.2
C7 -0.782 0.126 -0.375 1.3 0.6 1.1
C8 -2.139 -0.430 -0.384 -3.2 -2.1 -1.4
N9 -3.198 -0.894 -0.369 2.9 1.2 0.5
C10 0.238 -0.975 -0.026 -1.2 0.6 -0.1
C11 0.214 -2.125 -1.005 1.8 -1.3 -0.3
C12 1.349 -3.171 -0.946 -0.4 -0.4 -0.4
C13 1.306 -3.232 -2.489 0.0 0.7 1.2
C14 0.607 -1.855 -2.477 0.4 0.4 0.7
C15 0.284 2.284 0.323 1.0 -2.4 -3.1
C16 0.467 3.335 1.207 -5.4 -0.6 6.9
H17 -1.863 2.482 3.525 -0.2 -0.9 -0.4
H18 -2.189 0.619 1.933 -0.6 -0.1 -0.4
H19 -0.574 0.475 -1.390 -0.5 0.3 0.0
H20 0.042 -1.324 0.990 0.7 -0.2 0.2
H21 1.227 -0.511 -0.024 0.0 -0.1 -0.2
H22 -0.754 -2.630 -0.972 -1.1 -0.1 -0.1
H23 1.171 -4.086 -0.387 0.1 0.1 -0.1
H24 2.276 -2.712 -0.598 0.1 -0.1 0.1
H25 2.250 -3.318 -3.021 -0.2 -0.3 -0.1
H26 0.629 -4.012 -2.833 0.4 0.3 0.0
H27 1.337 -1.045 -2.538 0.6 -0.1 0.3
H28 -0.188 -1.675 -3.196 -1.2 0.4 -1.7
H29 0.884 2.232 -0.577 -0.9 0.0 0.6
H30 1.199 4.103 1.007 0.3 -0.2 -0.4

**N#C[C@H]1CC[C@@H](c2ccncc2)C1=O**

Energy above the relaxed shape: 703.7 kJ/mol

atom x y z Fx Fy Fz
N1 -2.514 -1.088 2.243 -1012.1 797.7 1040.2
C2 -1.857 -1.580 1.585 1119.7 -968.4 -1195.1
C3 -1.039 -2.377 0.505 -183.7 1093.4 -170.9
C4 -1.646 -1.878 -0.946 -118.4 -806.2 259.6
C5 -1.217 -0.610 -1.216 406.7 437.8 10.4
C6 0.352 -0.547 -0.581 -77.3 -222.9 -267.7
C7 0.898 0.747 -0.134 -606.2 -421.6 186.3
C8 0.217 1.350 0.842 21.0 311.2 257.3
C9 0.799 2.675 1.165 -736.8 -102.5 695.8
N10 1.748 3.354 0.777 502.1 -52.9 -412.3
C11 2.372 2.590 -0.268 72.0 479.7 61.6
C12 1.779 1.469 -0.695 875.3 44.7 -767.1
C13 0.360 -1.664 0.512 -1895.7 503.1 -1659.7
O14 1.080 -1.850 1.210 1925.4 -479.9 1768.3
H15 -1.053 -3.300 0.633 -13.3 -781.2 133.2
H16 -1.272 -2.708 -1.563 19.9 50.7 -44.9
H17 -2.708 -2.142 -0.859 -3.2 82.3 -37.1
H18 -1.248 -0.265 -2.249 5.4 -9.4 13.3
H19 -1.785 0.027 -0.600 -58.5 140.2 51.4
H20 1.013 -1.069 -1.350 -59.8 89.4 46.4
H21 -0.641 0.944 1.422 83.3 47.7 -47.5
H22 0.313 3.254 2.134 38.6 -169.5 -222.3
H23 3.224 3.186 -0.771 -141.7 -158.0 62.6
H24 2.384 1.009 -1.673 -162.9 94.5 238.7

**C=C[C@H](S)OC(=O)CC(F)(F)F**

Energy above the relaxed shape: 356.4 kJ/mol

atom x y z Fx Fy Fz
C1 -1.274 -2.335 -1.656 362.7 117.9 -1083.0
C2 -0.287 -1.486 -2.414 -284.6 -281.2 235.1
C3 0.424 -0.518 -1.596 268.4 531.2 -172.7
S4 2.353 -0.867 -1.500 -191.0 -168.2 -18.2
O5 -0.206 -0.190 -0.389 -111.3 -546.6 -116.1
C6 0.229 0.710 0.366 -384.1 162.2 405.0
O7 0.787 1.689 0.065 273.5 213.7 -82.3
C8 -0.506 0.573 1.802 709.4 -17.1 1.2
C9 -0.196 1.892 2.568 -138.1 -86.7 322.7
F10 -0.923 1.766 3.801 111.3 -35.8 -111.8
F11 1.070 2.130 2.949 -94.6 -19.5 -93.3
F12 -0.772 2.977 2.084 75.2 -6.7 -99.9
H13 -1.541 -2.110 -0.743 -124.8 67.8 428.5
H14 -1.836 -2.921 -2.498 60.2 57.3 248.6
H15 -0.012 -1.525 -3.535 -66.0 -28.5 213.0
H16 0.492 0.612 -2.025 -8.5 -265.4 -17.6
H17 2.735 0.303 -1.109 10.4 136.2 34.6
H18 -1.507 0.455 1.946 -264.8 -81.6 -50.2
H19 0.169 -0.372 2.243 -203.3 250.9 -43.9